Calculated proton affinities (isolated molecules, 298.15 K, ±0.02 eV)

**CN(CC1CC1)C(=O)CS(C)(=O)=O**

| ion formed | atom | proton affinity (eV) |
| --- | --- | --- |
| CN(CC1CC1)C(=[OH+])CS(C)(=O)=O | O | 9.422 |

**CN(CC1CC1)C(=O)Cc1ccccc1**

| ion formed | atom | proton affinity (eV) |
| --- | --- | --- |
| CN(CC1CC1)C(=[OH+])Cc1ccccc1 | O | 9.793 |

**CN(CC1CCC1)C(=O)CCCl**

| ion formed | atom | proton affinity (eV) |
| --- | --- | --- |
| CN(CC1CCC1)C(=[OH+])CCCl | O | 9.577 |

**CN(CC1CCC1)C(=O)C[N+](=O)[O-]**

| ion formed | atom | proton affinity (eV) |
| --- | --- | --- |
| CN(CC1CCC1)C(=[OH+])C[N+](=O)[O-] | O | 9.242 |

**CN(CC1CCC1)C(=O)Cc1cccs1**

| ion formed | atom | proton affinity (eV) |
| --- | --- | --- |
| CN(CC1CCC1)C(=[OH+])Cc1cccs1 | O | 9.773 |

**CN(CC=O)C(=O)CC#N**

| ion formed | atom | proton affinity (eV) |
| --- | --- | --- |
| CN(CC=O)C(=[OH+])CC#N | O | 8.918 |
| CN(CC=O)C(=O)CC#[NH+] | N | 8.369 |